Distorted molecules, calculated positions (bohr), relaxed positions (bohr), forces (hartree/bohr, ±0.00018) and work on the way back, half of force times distance (hartree). Atoms in the order of the SMILES, hydrogens last

## benzyl azide ([N-]=[N+]=NCc1ccccc1)

atom x y z x0 y0 z0 Fx Fy Fz work
N1 4.633 -0.997 -4.286 4.599 -1.076 -4.426 -0.0176 -0.0689 0.1428 -0.0070
N2 4.270 -2.110 -2.227 4.148 -2.134 -2.617 0.0106 0.0402 -0.1445 0.0270
N3 3.627 -3.722 -0.615 3.711 -3.485 -0.767 0.0139 0.0225 -0.0038 0.0035
C4 2.752 -2.319 1.635 2.756 -2.065 1.455 0.0323 0.1028 -0.0507 0.0177
C5 0.512 -0.702 0.889 0.472 -0.491 0.857 -0.0603 0.0530 0.0087 0.0067
C6 -1.989 -1.819 0.369 -1.852 -1.648 0.391 0.1275 0.1750 0.0175 0.0239
C7 -3.809 -0.250 -0.289 -3.951 -0.206 -0.236 -0.1136 -0.0435 -0.0218 0.0065
C8 -3.794 2.242 -0.442 -3.748 2.414 -0.407 0.0274 0.1037 -0.0104 0.0094
C9 -1.559 3.562 -0.024 -1.441 3.578 0.051 0.0473 -0.0218 0.0250 0.0036
C10 0.550 2.156 0.879 0.662 2.126 0.674 0.0068 -0.0677 -0.0291 0.0044
H11 4.309 -0.874 2.268 4.266 -0.881 2.214 -0.0240 -0.0308 -0.0078 0.0008
H12 2.287 -3.384 3.102 2.320 -3.514 2.840 -0.0140 -0.0588 0.0573 -0.0039
H13 -2.108 -3.540 0.434 -2.004 -3.684 0.514 -0.0208 -0.1873 0.0046 0.0126
H14 -5.712 -1.084 -0.759 -5.745 -1.116 -0.590 0.0212 0.0028 0.0060 0.0001
H15 -5.219 3.600 -1.031 -5.382 3.537 -0.896 -0.0148 -0.0219 -0.0017 0.0018
H16 -1.157 5.568 -0.316 -1.272 5.609 -0.082 -0.0150 -0.0058 0.0010 0.0009
H17 2.458 2.929 0.971 2.461 3.033 1.028 -0.0071 0.0064 0.0067 0.0005

Sum of the work: 0.1084 hartree. Energy above the relaxed shape: 0.1084 hartree

## CS(=O)(=O)Oc1ccc(C2CC2)o1

atom x y z x0 y0 z0 Fx Fy Fz work
C1 -2.820 5.398 -1.175 -2.820 5.398 -1.175 -0.0007 -0.0002 0.0001 0.0000
S2 -3.039 3.566 -3.934 -3.039 3.566 -3.934 0.0041 -0.0007 -0.0022 0.0000
O3 -4.586 1.425 -3.462 -4.586 1.425 -3.462 -0.0002 0.0000 0.0006 0.0000
O4 -3.427 5.169 -6.041 -3.427 5.169 -6.041 -0.0006 0.0000 0.0008 0.0000
O5 -0.136 2.609 -4.247 -0.136 2.609 -4.247 -0.0064 0.0064 -0.0113 0.0000
C6 0.562 0.492 -2.978 0.562 0.492 -2.978 -0.0287 -0.0349 -0.1483 0.0000
C7 0.910 -1.910 -3.747 0.910 -1.910 -3.747 -0.0002 -0.0202 -0.0203 0.0000
C8 1.756 -3.230 -1.532 1.756 -3.230 -1.532 -0.0018 0.0014 -0.0077 0.0000
C9 1.829 -1.529 0.384 1.829 -1.529 0.384 -0.0065 0.0057 -0.0257 0.0000
C10 2.481 -1.681 3.069 2.481 -1.681 3.069 -0.0024 0.0141 -0.0032 0.0000
C11 2.226 -4.178 4.385 2.226 -4.178 4.385 -0.0021 -0.0009 -0.0015 0.0000
C12 0.408 -2.088 4.989 0.408 -2.088 4.989 0.0004 -0.0003 0.0013 0.0000
O13 1.030 0.770 -0.795 1.094 0.808 -0.497 0.0441 0.0318 0.2171 0.0344
H14 -4.696 6.167 -0.847 -4.696 6.167 -0.847 -0.0001 0.0002 0.0003 0.0000
H15 -1.464 6.900 -1.505 -1.464 6.900 -1.505 0.0003 0.0002 -0.0001 0.0000
H16 -2.239 4.184 0.373 -2.239 4.184 0.373 -0.0001 0.0002 -0.0001 0.0000
H17 0.593 -2.629 -5.616 0.593 -2.629 -5.616 0.0004 -0.0018 0.0001 0.0000
H18 2.257 -5.194 -1.394 2.257 -5.194 -1.394 0.0000 -0.0005 -0.0003 0.0000
H19 4.030 -0.486 3.662 4.030 -0.486 3.662 0.0000 -0.0007 0.0008 0.0000
H20 3.642 -4.658 5.770 3.642 -4.658 5.770 0.0005 0.0006 -0.0006 0.0000
H21 1.521 -5.746 3.289 1.521 -5.746 3.289 -0.0001 -0.0001 0.0001 0.0000
H22 -1.493 -2.257 4.273 -1.493 -2.257 4.273 0.0000 -0.0001 -0.0003 0.0000
H23 0.592 -1.138 6.783 0.592 -1.138 6.783 0.0000 0.0000 0.0004 0.0000

Sum of the work: 0.0344 hartree. Energy above the relaxed shape: 0.0296 hartree